Vibrations (computed, isolated molecules, harmonic)

C[Si](C)(C)C1=C[C@@H]1C=O, C7H12OSi:

Frequencies (harmonic, cm-1): 25, 48, 94, 128, 145, 161, 166, 183, 197, 207, 240, 310, 338, 426, 458, 547, 641, 682, 709, 710, 728, 773, 776, 826, 869, 871, 887, 974, 1024, 1044, 1111, 1139, 1291, 1292, 1299, 1305, 1412, 1456, 1460, 1460, 1469, 1469, 1478, 1744, 1782, 2890, 3030, 3030, 3032, 3113, 3114, 3116, 3118, 3119, 3121, 3129, 3284
Zero-point energy: 439.3 kJ/mol
Entropy at 298.15 K (vibrations below 60 cm^-1 counted as 60): 461.7 J/(mol K)
Rotational constants (GHz): 2.173, 0.775, 0.715

C[Si](C)(C)C1=C[C@@H]1[N+](=O)[O-], C6H11NO2Si:

Frequencies (harmonic, cm-1): 21, 41, 65, 103, 146, 153, 163, 165, 198, 208, 219, 279, 326, 416, 460, 524, 643, 684, 703, 710, 716, 763, 768, 778, 786, 870, 872, 873, 915, 954, 999, 1045, 1160, 1292, 1294, 1300, 1301, 1398, 1455, 1458, 1460, 1468, 1469, 1477, 1607, 1752, 3031, 3032, 3032, 3113, 3114, 3116, 3120, 3121, 3124, 3186, 3295
Zero-point energy: 423.1 kJ/mol
Entropy at 298.15 K (vibrations below 60 cm^-1 counted as 60): 474.2 J/(mol K)
Rotational constants (GHz): 1.917, 0.676, 0.655

C[Si](C)(C)[C@@H]1C=C1[N+](=O)[O-], C6H11NO2Si:

Frequencies (harmonic, cm-1): 24, 37, 58, 129, 149, 150, 168, 170, 190, 205, 212, 216, 324, 344, 488, 594, 600, 660, 677, 681, 706, 712, 764, 774, 779, 800, 864, 869, 881, 917, 974, 1055, 1225, 1290, 1290, 1297, 1308, 1369, 1457, 1459, 1460, 1469, 1471, 1477, 1577, 1797, 3026, 3027, 3027, 3053, 3109, 3110, 3110, 3111, 3112, 3116, 3306
Zero-point energy: 420.0 kJ/mol
Entropy at 298.15 K (vibrations below 60 cm^-1 counted as 60): 476.8 J/(mol K)
Rotational constants (GHz): 2.022, 0.689, 0.621

Cc1ccc(C2=C[C@@H]2Oc2ccccc2)cc1, C16H14O:

Frequencies (harmonic, cm-1): 7, 25, 35, 40, 66, 109, 123, 188, 229, 256, 340, 358, 389, 412, 420, 431, 499, 512, 523, 578, 620, 626, 654, 680, 704, 715, 754, 765, 814, 835, 836, 844, 854, 900, 924, 970, 978, 988, 995, 1005, 1009, 1022, 1037, 1041, 1048, 1064, 1082, 1103, 1128, 1169, 1185, 1190, 1203, 1242, 1259, 1266, 1320, 1326, 1338, 1357, 1368, 1418, 1439, 1490, 1495, 1501, 1531, 1546, 1616, 1635, 1651, 1659, 1798, 3040, 3097, 3106, 3130, 3173, 3177, 3182, 3188, 3192, 3196, 3203, 3210, 3218, 3279
Zero-point energy: 657.5 kJ/mol
Entropy at 298.15 K (vibrations below 60 cm^-1 counted as 60): 516.2 J/(mol K)
Rotational constants (GHz): 1.779, 0.170, 0.160